**Isomers (computed, gas phase, 298.15 K)**

**C12H16ClFNP (±0.3 kcal/mol)**

isomer,enthalpy above the lowest of these (kcal/mol)
CN/C=C\[C@@](C)(F)[P@](CCl)c1ccccc1,1.4
CN/C=C/[C@@](C)(F)[P@@](CCl)c1ccccc1,0.5
CN/C=C\[C@@](C)(F)[P@@](CCl)c1ccccc1,0.3
CN/C=C/[C@@](C)(F)[P@](CCl)c1ccccc1,0.0

**C6H11NO2S (±0.2 kcal/mol)**

isomer,enthalpy above the lowest of these (kcal/mol)
COC(=O)CN(C)/C=C\S,1.6
COC(=O)CN(C)/C=C/S,0.0

**C3H7NO2 (±0.16 kcal/mol)**

isomer,enthalpy above the lowest of these (kcal/mol)
N/C=C/COO,1.0
N/C=C\COO,0.0

**C5H9N3O (±0.4 kcal/mol)**

isomer,enthalpy above the lowest of these (kcal/mol)
C#CNC(=O)NN(C)C,33.5
[N-]=[N+]=C[C@@H]1C[C@@H](N)CO1,25.4
COc1cc(CN)n[nH]1,1.0
CC#CNC(=O)NCN,0.2
COCc1cc(N)[nH]n1,0.0

**C12H14ClNO2S (±0.3 kcal/mol)**

isomer,enthalpy above the lowest of these (kcal/mol)
C=C[C@@H](N/C=C/c1ccc(Cl)cc1)S(C)(=O)=O,0.6
C=C[C@@H](N/C=C\c1ccc(Cl)cc1)S(C)(=O)=O,0.0

**C12H18S (±0.2 kcal/mol)**

isomer,enthalpy above the lowest of these (kcal/mol)
C#C[C@@H]1CC[C@@H]2SCCCCC[C@H]12,3.5
C#C[C@@H]1CC[C@H]2SCCCCC[C@H]12,2.5
C#C[C@@H]1CC[C@@H]2SCCCCC[C@@H]12,1.9
C#C[C@@H]1CC[C@H]2SCCCCC[C@@H]12,0.0

**C11H14N3O3PS (±0.3 kcal/mol)**

isomer,enthalpy above the lowest of these (kcal/mol)
CCO[C@@]1(O)C[C@H]1C(=O)C[P@@](CC#N)c1ncns1,2.2
CCO[C@@]1(O)C[C@H]1C(=O)C[P@](CC#N)c1ncns1,2.1
CCO[C@@]1(O)C[C@@H]1C(=O)C[P@](CC#N)c1ncns1,0.1
CCO[C@@]1(O)C[C@@H]1C(=O)C[P@@](CC#N)c1ncns1,0.0

**C20H32N2O2 (±0.3 kcal/mol)**

isomer,enthalpy above the lowest of these (kcal/mol)
CC(C)[C@@H](N[C@H]1CCCC[C@@H]1C(=O)OC1CCCC1)c1ccc[nH]1,5.0
CC(C)[C@@H](N[C@H]1CCCC[C@H]1C(=O)OC1CCCC1)c1ccc[nH]1,3.2
CC(C)[C@@H](N[C@@H]1CCCC[C@H]1C(=O)OC1CCCC1)c1ccc[nH]1,2.1
CC(C)[C@@H](N[C@@H]1CCCC[C@@H]1C(=O)OC1CCCC1)c1ccc[nH]1,0.0